## Enthalpies of isomers (computed, isolated molecules, 298.15 K)

### C10H12N2OS (±1 kJ/mol)

{"isomer": "O=C(c1nccs1)N1CC[C@H]2CC[C@H]21", "delta_h_relative_to_the_lowest_isomer_listed_kj_per_mol": 0}
{"isomer": "O=C(c1nccs1)N1CC[C@H]2CC[C@@H]21", "delta_h_relative_to_the_lowest_isomer_listed_kj_per_mol": 99}

### C11H12OS (±1 kJ/mol)

{"isomer": "C=C(/C=C/S)c1ccc(OC)cc1", "delta_h_relative_to_the_lowest_isomer_listed_kj_per_mol": 0}
{"isomer": "C=C(/C=C\\S)c1ccc(OC)cc1", "delta_h_relative_to_the_lowest_isomer_listed_kj_per_mol": 6}

### C15H22N4O3S (±1.4 kJ/mol)

{"isomer": "CC(=O)N[C@H]1[C@@H](S(C)(=O)=O)[C@H](C)CCCN1C#Cc1ccn[nH]1", "delta_h_relative_to_the_lowest_isomer_listed_kj_per_mol": 0}
{"isomer": "CC(=O)N[C@H]1[C@H](S(C)(=O)=O)[C@@H](C)CCCN1C#Cc1ccn[nH]1", "delta_h_relative_to_the_lowest_isomer_listed_kj_per_mol": 8}
{"isomer": "CC(=O)N[C@H]1[C@H](S(C)(=O)=O)[C@H](C)CCCN1C#Cc1ccn[nH]1", "delta_h_relative_to_the_lowest_isomer_listed_kj_per_mol": 9}
{"isomer": "CC(=O)N[C@H]1[C@@H](S(C)(=O)=O)[C@@H](C)CCCN1C#Cc1ccn[nH]1", "delta_h_relative_to_the_lowest_isomer_listed_kj_per_mol": 18}

### C12H23N2OP (±3 kJ/mol)

{"isomer": "CP(C)[C@H]1CC[C@H]2NCC[C@@H](/C=N/O)[C@H]2C1", "delta_h_relative_to_the_lowest_isomer_listed_kj_per_mol": 0}
{"isomer": "CP(C)[C@]12[C@H](N)[C@@H]3COC[C@@]31C[C@@]2(C)CN", "delta_h_relative_to_the_lowest_isomer_listed_kj_per_mol": 63}
{"isomer": "CP(C)[C@H]1CCCCC[C@H](/C=N/[C@@H]2CO2)N1", "delta_h_relative_to_the_lowest_isomer_listed_kj_per_mol": 71}

### C13H10N2O3 (±1.2 kJ/mol)

{"isomer": "O=[N+]([O-])c1ccc(/C=C/C=N/c2ccco2)cc1", "delta_h_relative_to_the_lowest_isomer_listed_kj_per_mol": 0}
{"isomer": "O=[N+]([O-])c1ccc(/C=C\\C=N\\c2ccco2)cc1", "delta_h_relative_to_the_lowest_isomer_listed_kj_per_mol": 13}
{"isomer": "O=[N+]([O-])c1ccc(/C=C/C=N\\c2ccco2)cc1", "delta_h_relative_to_the_lowest_isomer_listed_kj_per_mol": 16}
{"isomer": "O=[N+]([O-])c1ccc(/C=C\\C=N/c2ccco2)cc1", "delta_h_relative_to_the_lowest_isomer_listed_kj_per_mol": 31}

### C14H26N4O3S (±4 kJ/mol)

{"isomer": "NC(=O)[C@H]1CCSC[C@H](N)[C@H](C(=O)[C@@H]2C[C@H](NO)C[C@H]2N)C1", "delta_h_relative_to_the_lowest_isomer_listed_kj_per_mol": 0}
{"isomer": "CO[C@H]1C[C@H](N)N(C(=O)[C@H]2CCSCC[C@@H]2/C=N/O)[C@H](C)N1", "delta_h_relative_to_the_lowest_isomer_listed_kj_per_mol": 61}

### C13H16O (±3 kJ/mol)

{"isomer": "O=C1CCCC[C@H]1Cc1ccccc1", "delta_h_relative_to_the_lowest_isomer_listed_kj_per_mol": 0}
{"isomer": "Cc1ccc2cc(C(C)(C)C)oc2c1", "delta_h_relative_to_the_lowest_isomer_listed_kj_per_mol": 5}
{"isomer": "c1ccc2c(c1)OC[C@H]1CCCC[C@H]21", "delta_h_relative_to_the_lowest_isomer_listed_kj_per_mol": 5}
{"isomer": "O=C(CC1CCCC1)c1ccccc1", "delta_h_relative_to_the_lowest_isomer_listed_kj_per_mol": 20}
{"isomer": "O=C[C@H]1CCC[C@@H](c2ccccc2)C1", "delta_h_relative_to_the_lowest_isomer_listed_kj_per_mol": 21}
{"isomer": "C=CCC[C@H](C=O)c1ccc(C)cc1", "delta_h_relative_to_the_lowest_isomer_listed_kj_per_mol": 96}
{"isomer": "COC1=CCC[C@H]1Cc1ccccc1", "delta_h_relative_to_the_lowest_isomer_listed_kj_per_mol": 98}
{"isomer": "CO/C=C(\\c1ccc(C)cc1)C1CC1", "delta_h_relative_to_the_lowest_isomer_listed_kj_per_mol": 199}

### C9H12N2O3S (±3 kJ/mol)

{"isomer": "CS(=O)(=O)C/C(=N\\O)c1ccc(N)cc1", "delta_h_relative_to_the_lowest_isomer_listed_kj_per_mol": 0}
{"isomer": "C[S@](=O)C[C@H](N)c1ccc([N+](=O)[O-])cc1", "delta_h_relative_to_the_lowest_isomer_listed_kj_per_mol": 170}